**Computed geometry (gas phase, Å, at the energy minimum)**

COC(=O)/C=C/C=N\B(O)O, C5H8BNO4

Rotational constants (GHz): 2.966, 0.385, 0.363

19
COC(=O)/C=C/C=N\B(O)O C5H8BNO4
C -2.02 0.46 -0.42
H -0.85 -1.95 -0.15
H 2.79 -4.15 0.81
C -0.18 -1.10 -0.02
B -1.86 2.89 -0.38
C 2.79 -3.07 0.71
H 3.45 -2.75 -0.09
H -2.67 -0.41 -0.55
C -0.62 0.16 -0.13
H 3.11 -2.60 1.64
O 1.44 -2.71 0.41
O 2.10 -0.56 0.41
C 1.24 -1.39 0.28
O -1.61 3.70 -1.45
O -1.54 3.33 0.87
H -1.20 4.22 0.86
H 0.07 0.98 0.02
N -2.52 1.62 -0.54
H -1.91 3.32 -2.27

O=C(O)/C=C(/S)C1CC1, C6H8O2S

Rotational constants (GHz): 2.194, 0.906, 0.675

17
O=C(O)/C=C(/S)C1CC1 C6H8O2S
C -2.24 -0.42 0.52
O 1.67 1.15 1.51
C -0.84 0.14 0.37
H 3.88 0.93 1.19
C 2.16 0.46 0.64
H -0.42 0.61 1.24
H 2.16 -0.88 -1.04
H -2.13 0.80 -1.32
C -2.04 0.85 -0.24
H -2.33 1.78 0.22
C 1.49 -0.36 -0.37
S -0.51 -1.51 -1.78
C 0.16 -0.50 -0.50
O 3.51 0.37 0.50
H -2.67 -0.37 1.51
H 0.64 -1.72 -2.41
H -2.49 -1.31 -0.04

C#CCCC(O)(O)CC, C7H12O2

Rotational constants (GHz): 3.294, 0.972, 0.891

21
C#CCCC(O)(O)CC C7H12O2
H -0.45 -0.39 2.35
H -0.31 -1.84 1.36
H 2.03 -0.20 2.47
C 0.16 -0.88 1.60
C -1.30 0.20 -0.13
C -0.81 0.86 -2.50
H 1.53 -1.79 3.00
C 1.56 -1.13 2.14
C -0.26 0.54 -3.53
O 0.67 1.26 0.58
H -1.05 2.19 -0.91
C -1.46 1.23 -1.24
H -2.52 1.38 -1.44
H 0.78 -0.28 -1.47
H 1.60 1.14 0.79
H -1.89 0.54 0.73
H 0.21 0.26 -4.43
H 2.19 -1.58 1.38
H -1.71 -0.77 -0.45
C 0.13 -0.03 0.34
O 0.91 -0.71 -0.62

NCNS(=O)(=O)c1cccc(N)c1, C7H11N3O2S

Rotational constants (GHz): 1.231, 0.474, 0.407

24
NCNS(=O)(=O)c1cccc(N)c1 C7H11N3O2S
N 2.73 -2.73 -0.09
H -3.30 2.14 1.23
H 2.65 -1.57 1.62
C -2.41 0.42 0.32
H 1.11 -1.83 0.82
C -1.26 -0.08 -0.29
H -1.33 3.58 0.92
H 2.32 -2.77 -1.02
C -0.15 2.06 -0.02
C -2.42 1.75 0.76
C 2.17 -1.63 0.65
H 3.73 -2.63 -0.19
O 1.96 1.14 -1.90
C -1.30 2.56 0.58
S 1.30 0.09 -1.21
H 0.72 2.68 -0.17
H -1.23 -1.10 -0.67
H -3.57 -1.19 -0.09
N -3.51 -0.41 0.53
H -4.39 0.08 0.60
C -0.15 0.74 -0.45
N 2.25 -0.29 0.06
H 3.18 0.09 -0.07
O 0.90 -1.11 -1.88

C=C(C)c1ccc([N+](=O)[O-])cc1, C9H9NO2

Rotational constants (GHz): 2.830, 0.481, 0.417

21
C=C(C)c1ccc([N+](=O)[O-])cc1 C9H9NO2
C -1.73 0.57 1.00
N -3.75 -0.09 -0.23
C 2.76 0.01 -0.99
C -2.29 -0.05 -0.11
C 0.47 0.03 0.14
H 3.61 0.12 1.55
H -1.99 -1.09 -1.95
C -1.52 -0.62 -1.10
H 0.47 -1.01 -1.75
C -0.35 0.60 1.11
C 2.54 0.09 1.47
O -4.41 0.43 0.65
C -0.13 -0.57 -0.97
H -2.37 1.01 1.74
C 1.95 0.05 0.27
O -4.22 -0.65 -1.22
H 3.81 0.17 -0.77
H 2.43 0.77 -1.70
H 2.67 -0.96 -1.49
H 0.09 1.11 1.96
H 1.97 0.08 2.39

CC(=O)C/C=C(\C(C)C)C1CC1, C11H18O

Rotational constants (GHz): 1.313, 0.612, 0.490

30
CC(=O)C/C=C(\C(C)C)C1CC1 C11H18O
H -3.28 -2.11 1.82
H 2.78 -0.21 -1.05
C -2.48 -1.49 2.21
C 1.97 -0.46 -1.73
H -0.14 -2.00 -2.56
C 0.15 1.71 -0.75
C 0.67 -0.77 -0.98
H 2.18 2.35 -0.12
H 1.57 3.20 -1.62
H -0.39 1.70 -1.69
H -2.64 -0.44 1.95
H 2.27 -1.33 -2.32
H 0.07 -0.86 3.04
C 0.07 3.00 0.02
H -0.66 -0.31 -2.64
C 0.25 0.38 -0.09
O -1.04 -2.97 1.02
H 0.94 -1.64 1.72
H 0.85 -1.64 -0.35
H -0.40 1.08 1.77
H -1.36 -1.40 -1.42
C 1.33 2.65 -0.72
H 0.10 2.96 1.10
C 0.05 -1.08 1.97
C -0.04 0.22 1.21
H -2.47 -1.56 3.30
C -1.15 -1.96 1.67
H -0.56 3.78 -0.39
H 1.83 0.37 -2.42
C -0.44 -1.14 -1.96